## Geometry, calculated (isolated molecules, Å, at the energy minimum)

### CS[C@]1(Cl)C[C@H]2OCC[C@]2(F)[C@H]1C(N)=O, C9H13ClFNO2S

Rotational constants (GHz): 0.719, 0.431, 0.360

28
CS[C@]1(Cl)C[C@H]2OCC[C@]2(F)[C@H]1C(N)=O C9H13ClFNO2S
C 2.76 2.10 1.14
S 1.87 0.80 2.01
C 0.27 0.79 1.18
Cl -0.55 2.38 1.38
C -0.56 -0.33 1.88
C -0.47 -1.45 0.87
O -1.41 -2.48 0.84
C -1.47 -2.93 -0.53
C -0.75 -1.86 -1.41
C -0.67 -0.72 -0.44
F -1.96 -0.15 -0.39
C 0.36 0.39 -0.36
C 0.31 1.54 -1.36
N -0.89 1.82 -1.92
O 1.33 2.13 -1.67
H 2.25 3.05 1.27
H 2.87 1.88 0.08
H 3.74 2.15 1.62
H -1.59 -0.01 2.00
H -0.15 -0.57 2.86
H 0.55 -1.85 0.87
H -2.52 -3.03 -0.79
H -0.99 -3.90 -0.61
H -1.31 -1.62 -2.31
H 0.25 -2.19 -1.69
H 1.34 -0.06 -0.50
H -0.93 2.64 -2.50
H -1.73 1.46 -1.52

### CS[C@]1(Cl)C[C@H]2OCC[C@]2(F)[C@@H]1C(N)=O, C9H13ClFNO2S

Rotational constants (GHz): 0.690, 0.427, 0.370

28
CS[C@]1(Cl)C[C@H]2OCC[C@]2(F)[C@@H]1C(N)=O C9H13ClFNO2S
C 2.45 -0.25 2.80
S 1.66 -1.06 1.40
C 1.18 0.36 0.39
Cl 2.63 1.37 0.02
C 0.10 1.24 1.09
C -1.15 0.61 0.52
O -2.38 1.29 0.57
C -3.13 0.84 -0.58
C -2.15 0.08 -1.53
C -0.83 0.53 -0.95
F -0.61 1.83 -1.42
C 0.54 -0.14 -0.98
C 0.49 -1.65 -1.13
N 1.55 -2.17 -1.81
O -0.43 -2.34 -0.73
H 3.29 0.35 2.47
H 2.81 -1.06 3.44
H 1.74 0.35 3.36
H 0.17 1.17 2.17
H 0.18 2.27 0.78
H -1.25 -0.41 0.89
H -3.94 0.18 -0.25
H -3.56 1.72 -1.05
H -2.27 0.38 -2.56
H -2.26 -0.99 -1.43
H 1.12 0.28 -1.79
H 2.39 -1.62 -1.92
H 1.65 -3.17 -1.79

### CS[C@]1(Cl)CC[C@@H]1NO, C5H10ClNOS

Rotational constants (GHz): 1.213, 1.126, 0.963

19
CS[C@]1(Cl)CC[C@@H]1NO C5H10ClNOS
C -1.58 0.11 -2.03
S -1.21 1.19 -0.63
C -0.70 0.02 0.63
Cl -1.87 -1.31 0.85
C -0.34 0.81 1.91
C 1.14 0.75 1.49
C 0.81 -0.42 0.56
N 1.56 -0.45 -0.66
O 1.10 -1.55 -1.46
H -0.74 -0.52 -2.28
H -1.81 0.77 -2.86
H -2.45 -0.50 -1.80
H -0.54 0.20 2.79
H -0.81 1.78 2.02
H 1.88 0.56 2.27
H 1.43 1.63 0.92
H 0.91 -1.38 1.06
H 1.31 0.38 -1.20
H 1.90 -2.06 -1.60

### CS[C@]1(Cl)CCC[C@@H](NS(=O)(=O)c2nsc(C(N)=O)n2)[C@@]1(S)Cl, C10H14Cl2N4O3S4

Rotational constants (GHz): 0.257, 0.138, 0.111

37
CS[C@]1(Cl)CCC[C@@H](NS(=O)(=O)c2nsc(C(N)=O)n2)[C@@]1(S)Cl C10H14Cl2N4O3S4
C -0.07 2.11 3.24
S 0.41 0.94 1.96
C 0.67 2.07 0.55
Cl 2.16 3.04 0.85
C -0.49 3.05 0.36
C -1.79 2.33 0.03
C -1.63 1.43 -1.19
C -0.47 0.46 -1.04
N -0.29 -0.38 -2.22
S -1.19 -1.73 -2.42
O -1.21 -2.00 -3.81
O -2.38 -1.64 -1.64
C -0.19 -2.95 -1.61
N 0.15 -4.07 -2.20
S 1.04 -4.94 -1.12
C 0.91 -3.72 0.07
C 1.59 -3.84 1.39
N 1.58 -2.70 2.11
O 2.10 -4.89 1.72
N 0.20 -2.70 -0.33
C 0.86 1.18 -0.71
S 2.24 0.05 -0.42
Cl 1.26 2.24 -2.13
H 0.65 2.92 3.31
H -1.07 2.50 3.08
H -0.06 1.54 4.17
H -0.21 3.72 -0.46
H -0.58 3.66 1.25
H -2.57 3.06 -0.15
H -2.10 1.72 0.89
H -2.53 0.85 -1.36
H -1.46 2.04 -2.08
H -0.67 -0.22 -0.20
H -0.13 0.10 -3.09
H 1.25 -1.84 1.71
H 2.10 -2.68 2.97
H 1.93 -0.73 -1.46